Computed deprotonation enthalpies (gas phase, 298.15 K, from a machine-learned potential, ±2 kJ/mol):

CC(=O)NC=CC=NB(O)O:

ion formed: atom, deprotonation enthalpy (kJ/mol)
- CC(=O)[N-]C=CC=NB(O)O: N, 1423.3
- [CH2-]C(=O)NC=CC=NB(O)O: C, 1486.0
- CC(=O)NC=CC=NB([O-])O: O, 1505.9

CC(=O)NCC(C=O)C1CO1:

- CC(=O)NC[C-](C=O)C1CO1: C, 1434.7
- CC(=O)[N-]CC(C=O)C1CO1: N, 1471.0
- [CH2-]C(=O)NCC(C=O)C1CO1: C, 1545.8